A relaxed molecule, calculated positions (Å). Atoms in no particular order

32
C14H18
H -0.590 -1.074 3.080
C -0.991 0.163 -1.741
C 2.657 2.271 -0.891
H -1.534 1.879 -2.909
H -0.043 0.039 1.824
H -2.842 -1.216 1.956
H 2.143 5.775 0.276
C 1.359 1.548 -1.178
H 0.882 -1.426 2.174
H 0.695 -2.297 -0.206
C -0.037 -0.429 -0.917
H -2.969 -1.720 0.269
C 2.462 3.646 -0.431
C -0.955 -1.788 1.075
H 3.273 2.290 -1.793
C -0.265 -1.785 -0.308
C -2.349 -1.175 0.984
H -1.903 -0.373 -1.969
C 1.138 0.278 -0.655
C -1.073 -3.242 1.527
C 2.292 4.779 -0.058
H -1.656 -3.827 0.813
C -0.126 -1.014 2.095
H 3.221 1.720 -0.139
H -2.305 -0.132 0.671
H 0.542 3.120 -2.389
C -0.782 1.432 -2.273
H 1.896 -0.174 -0.025
C 0.385 2.127 -1.988
H -1.567 -3.304 2.497
H -0.088 -3.704 1.617
H -0.873 -2.387 -0.989

Bonds of each atom but hydrogen, with their lengths:
C2: C11 1.393, H18 1.082, C27 1.392
C3: C8 1.513, C13 1.463, H15 1.092, H24 1.090
C8: C3 1.513, C19 1.391, C29 1.393
C11: C2 1.393, C16 1.504, C19 1.396
C13: C3 1.463, C21 1.205
C14: C16 1.546, C17 1.526, C20 1.527, C23 1.525
C16: H10 1.093, C11 1.504, C14 1.546, H32 1.094
C17: H6 1.091, H12 1.092, C14 1.526, H25 1.090
C19: C8 1.391, C11 1.396, H28 1.084
C20: C14 1.527, H22 1.092, H30 1.090, H31 1.092
C21: H7 1.061, C13 1.205
C23: H1 1.090, H5 1.090, H9 1.092, C14 1.525
C27: C2 1.392, H4 1.082, C29 1.388
C29: C8 1.393, H26 1.082, C27 1.388

Triple bond: C13#C21
Aromatic bonds: C2:C11, C2:C27, C8:C19, C8:C29, C11:C19, C27:C29

SMILES: C#CCc1cccc(CC(C)(C)C)c1

Atoms in the order of the SMILES: C21, C13, C3, C8, C29, C27, C2, C11, C16, C14, C23, C17, C20, C19